Deprotonation enthalpies (computed, isolated molecules, 298.15 K, ±0.02 eV)

NC(=O)c1ncn[nH]1:

{"ion_formed": "[NH-]C(=O)c1ncn[nH]1", "atom": "N", "deprotonation_enthalpy_ev": 15.174}

O=C(O)CC=CC1CC1:

{"ion_formed": "O=C([O-])CC=CC1CC1", "atom": "O", "deprotonation_enthalpy_ev": 14.885}
{"ion_formed": "O=C(O)[CH-]C=CC1CC1", "atom": "C", "deprotonation_enthalpy_ev": 15.342}